Isomers, calculated (isolated molecules, 298.15 K):

C7H7ClO2S (±0.5 kcal/mol)

isomer	relative enthalpy (kcal/mol)
O=C(CCl)SCc1ccco1	26.8
O=C(CCl)[C@@H](O)c1cccs1	21.2
CS(=O)(=O)c1ccc(Cl)cc1	17.4
O=C(O)[C@@H](Cl)Cc1cccs1	2.0
O=C(O)C[C@@H](Cl)c1cccs1	0.0

C15H13F2N (±0.3 kcal/mol)

isomer	relative enthalpy (kcal/mol)
Cc1cccc(/C(=C/c2ccccn2)C(F)F)c1	0.9
Cc1cccc(/C(=C\c2ccccn2)C(F)F)c1	0.0

C12H11ClO (±0.2 kcal/mol)

isomer	relative enthalpy (kcal/mol)
CC#CC/C(O)=C\c1ccc(Cl)cc1	2.4
CC#CC/C(O)=C/c1ccc(Cl)cc1	0.0

C6H15N2P (±0.4 kcal/mol)

isomer	relative enthalpy (kcal/mol)
CN(C)[C@@H]1N[C@H]1P(C)C	27.0
CN(C)[C@@H]1C[N@@]1P(C)C	23.6
CN(/C=C\N)CP(C)C	15.2
CN(C)CC(=N)P(C)C	12.6
C/N=C(/CCN)P(C)C	9.0
CN(C)C(=N)CP(C)C	0.0

C7H8O (±0.4 kcal/mol)

isomer	relative enthalpy (kcal/mol)
C#CCC#CCOC	93.5
C#CC[C@@H](C#C)CO	79.5
C#CCC(=C)[C@@H]1CO1	78.7
C#C/C=C(\C)[C@@H]1CO1	72.8
C=C(C#CC)[C@@H]1CO1	72.6
C#CC[C@@H]1C=C(O)C1	68.2
C#CC(=O)CC(=C)C	53.5
C#CCC(=O)/C=C/C	49.5
C#CC/C=C/C(C)=O	48.5
C=CC=C=CC(C)=O	43.2
C[C@@H]1C=CC=CC1=O	12.4
benzyl alcohol, OCc1ccccc1	0.0

C9H15NO3 (±0.2 kcal/mol)

isomer	relative enthalpy (kcal/mol)
C=C(CO/C=C\C(=O)OC)N(C)C	3.1
C=C(CO/C=C/C(=O)OC)N(C)C	0.0